Distorted molecules: calculated positions (Å), displacements from the relaxed shape (Å), forces (eV/Å, ±0.009) and work on the way back, half of force times distance (eV); atoms in the order of the SMILES, hydrogens last

**NCCOP(=O)(O)O**

16
positions, displacements, forces, work
N 0.063 1.663 0.464 0.000 0.000 0.000 0.052 0.028 0.180 0.000
C -0.058 0.672 1.541 0.000 0.000 0.000 -0.453 -0.187 -0.676 0.000
C 0.386 -0.698 1.074 0.000 0.000 0.000 -1.299 -0.475 -0.954 0.000
O -0.618 -1.304 -0.177 -0.168 -0.101 -0.208 1.945 -0.009 8.674 1.065
P -0.148 -0.772 -1.471 0.000 0.000 0.000 0.229 0.703 -4.511 0.000
O 1.281 -0.608 -1.727 0.000 0.000 0.000 0.138 0.130 0.307 0.000
O -0.877 -1.885 -2.312 0.000 0.000 0.000 0.052 -0.285 -1.502 0.000
O -1.079 0.451 -1.745 0.000 0.000 0.000 0.138 0.795 -0.248 0.000
H -0.206 2.579 0.799 0.000 0.000 0.000 -0.005 0.014 0.010 0.000
H 1.028 1.730 0.158 0.000 0.000 0.000 0.005 0.002 -0.035 0.000
H -1.105 0.626 1.841 0.000 0.000 0.000 0.035 0.034 0.032 0.000
H 0.537 0.929 2.423 0.000 0.000 0.000 0.075 -0.159 0.020 0.000
H 1.419 -0.674 0.724 0.000 0.000 0.000 -0.374 -0.254 -0.555 0.000
H 0.304 -1.404 1.896 0.000 0.000 0.000 -0.377 -0.269 -0.426 0.000
H -0.243 -2.525 -2.642 0.000 0.000 0.000 -0.071 0.035 -0.111 0.000
H -0.855 1.118 -1.053 0.000 0.000 0.000 -0.091 -0.102 -0.208 0.000

Sum of the work: 1.065 eV. Energy above the relaxed shape: 1.249 eV

**C=C/C=C(\N)C(C)=O**

17
positions, displacements, forces, work
C -2.621 -1.553 -0.611 -0.118 0.124 -0.004 5.175 -6.997 -8.266 0.723
C -1.877 -0.697 -0.177 -0.003 -0.022 -0.203 -2.038 7.841 8.257 0.921
C -0.588 -0.421 -0.216 -0.107 -0.071 -0.040 8.323 2.853 -0.620 0.534
C 0.189 0.576 0.415 -0.002 -0.034 -0.091 -3.866 0.123 4.708 0.212
N -0.380 1.460 1.551 -0.027 0.034 0.074 3.685 -0.328 -5.326 0.252
C 1.665 0.873 0.379 0.042 -0.031 0.157 -6.414 -9.980 -9.726 0.743
C 2.290 0.288 -0.851 -0.038 0.094 0.053 4.041 -3.551 -0.636 0.261
O 2.049 1.808 0.787 -0.157 0.088 -0.126 5.655 11.637 7.257 0.389
H -1.993 -2.323 -1.393 -0.016 -0.011 -0.086 -1.742 1.817 1.657 0.067
H -3.457 -1.932 -0.470 0.093 -0.054 -0.031 -7.746 -2.262 1.782 0.327
H -2.379 -0.063 0.718 0.063 -0.004 0.005 0.723 -0.883 -1.930 -0.020
H 0.071 -0.938 -0.892 0.017 -0.022 0.032 -0.170 -0.627 -0.458 0.002
H -1.079 1.038 2.019 0.010 0.002 -0.018 -2.380 -1.333 2.182 0.033
H 0.383 1.958 1.999 0.030 0.040 -0.003 -0.631 -0.378 0.206 0.017
H 2.390 -0.856 -0.760 0.024 0.022 -0.043 0.101 1.310 0.359 -0.008
H 3.421 0.639 -0.967 0.083 0.054 0.005 -2.593 -0.429 0.062 0.119
H 1.749 0.244 -1.807 -0.059 -0.107 0.041 -0.122 1.185 0.491 0.050

Sum of the work: 4.623 eV. Energy above the relaxed shape: 5.070 eV